Bonds broken and formed, calculated (gas phase, 298.15 K, bond dissociation enthalpies in kcal/mol, ±0.6 kcal/mol):

CC(CC1CC1)OS(C)(=O)=O + BrBr (bromine) -> BrCC1CC1 + CC(Br)OS(C)(=O)=O; broken C-C in CC(CC1CC1)OS(C)(=O)=O 87.4, Br-Br in BrBr (bromine) 46.0; formed C-Br in BrCC1CC1 68.8, C-Br in CC(Br)OS(C)(=O)=O 69.4; ΔH 133.4 - 138.2 = -4.8 kcal/mol

CC(CC1CC1)[N+](=O)[O-] + [H][H] (hydrogen) -> O=[NH+][O-] + CCCC1CC1; broken N-C in CC(CC1CC1)[N+](=O)[O-] 63.7, H-H in [H][H] (hydrogen) 104.1; formed N-H in O=[NH+][O-] 70.4, C-H in CCCC1CC1 98.7; ΔH 167.8 - 169.1 = -1.3 kcal/mol

CC(CC1CC1)c1ccccc1 + S (hydrogen sulfide) -> CS (methanethiol) + c1ccc(CCC2CC2)cc1; broken C-C in CC(CC1CC1)c1ccccc1 77.9, S-H in S (hydrogen sulfide) 90.9; formed C-S in CS (methanethiol) 74.4, C-H in c1ccc(CCC2CC2)cc1 88.6; ΔH 168.8 - 163.0 = 5.8 kcal/mol